**Tautomeric equilibria, calculated (isolated molecules, 298.15 K, ±0.03 eV)**

tautomer A: tautomer B, ΔH (A to B) (eV), ΔG (A to B) (eV)
- CCC1CC(C(C)(C)C)CC=C1O: CCC1CC(C(C)(C)C)CCC1=O, -0.440, -0.443
- CCC1=C(O)CCC(C(C)(C)C)C1: CCC1CC(C(C)(C)C)CCC1=O, -0.384, -0.377
- S=C1C=C(NCCc2ccccc2)C=CC1: Sc1cccc(NCCc2ccccc2)c1, -0.761, -0.764
- S=C1CC=CC(=NCCc2ccccc2)C1: Sc1cccc(NCCc2ccccc2)c1, -1.105, -1.131
- S=C1C=CCC(=NCCc2ccccc2)C1: Sc1cccc(NCCc2ccccc2)c1, -1.045, -1.071
- S=C1C=CCC(NCCc2ccccc2)=C1: Sc1cccc(NCCc2ccccc2)c1, -0.699, -0.708
- N#Cc1ccc2[nH]c([N+](=O)[O-])nc2c1: N#Cc1ccc2nc([N+](=O)[O-])[nH]c2c1, 0.005, 0.004
- C=C(O)Nc1cccc(C=CCCl)c1: CC(=O)Nc1cccc(C=CCCl)c1, -1.060, -1.093
- CC(O)=Nc1cccc(C=CCCl)c1: CC(=O)Nc1cccc(C=CCCl)c1, -0.457, -0.484
- COC(=O)c1ccc(SCC(F)F)c(C(=N)O)c1S(N)(=O)=O: COC(=O)c1ccc(SCC(F)F)c(C(N)=O)c1S(N)(=O)=O, -0.674, -0.697
- CC(C)(C)CNC(O)=CC(=O)O: CC(C)(C)CNC(=O)CC(=O)O, -0.319, -0.338
- CC(C)(C)CNC(=O)C=C(O)O: CC(C)(C)CNC(=O)CC(=O)O, -0.378, -0.395
- CC(C)(C)CN=C(O)CC(=O)O: CC(C)(C)CNC(=O)CC(=O)O, -0.614, -0.602
- CC(C)(C)CN=C(O)C=C(O)O: CC(C)(C)CNC(=O)CC(=O)O, -1.038, -1.054